Enthalpies of isomers (computed, gas phase, 298.15 K)

C13H17N7O2S (±4 kJ/mol):

isomer: relative enthalpy (kJ/mol)
CNc1c(N(C)C)cc2conc2c1N(COC)c1nnns1: 254
CNCOc1cc(/N=C/n2cnnn2)cc([C@@H](/C=N/O)CS)c1: 239
N#Cc1nnn(C(=O)CNC(=O)N[C@@]23CSCCCC[C@@H]2C3)n1: 54
CCO[C@@H](Sc1cncnn1)c1ncnc(N(C)C)c1C(N)=O: 0

C13H20ClN5O2 (±4 kJ/mol):

CCNNc1[nH]nc(Cl)c1[C@@H](Cc1c[nH]c(O)c1)OCC: 94
CC[C@@H]1C[C@]2(Cl)C[C@@H](C)C[C@]2(NC(=O)Nc2nnon2)C1: 2
NNc1ncc([C@@H](O)[C@]23NCCCC[C@H]2CCO3)nc1Cl: 0

C11H13N7O3 (±1.3 kJ/mol):

CC(=O)N[C@@H](NCc1noc(/C=N\O)n1)c1ccncn1: 0
CC(=O)N[C@@H](NCc1noc(/C=N/O)n1)c1ccncn1: 0

C10H20N2 (±0.9 kJ/mol):

C1CC[C@@H]2CNCCC[C@@H]2NC1: 4
C1CC[C@@H]2CNCCC[C@H]2NC1: 0

C11H13NOS (±1 kJ/mol):

N[C@@H]1CSC[C@@H](C=O)c2ccccc21: 2
N[C@@H]1CSC[C@H](C=O)c2ccccc21: 0

C13H13N3 (±3 kJ/mol):

C=Cc1ccc(CCc2cnncn2)cc1: 67
Nc1ccc(N2C[C@@H]2c2ccncc2)cc1: 24
C=CC[C@@](N)(C#N)Cc1ccc(C#N)cc1: 0

C12H20O2 (±1 kJ/mol):

C=C[C@H](CC(C)=O)C[C@@H](C=C)CCO: 2
C=C[C@@H](CCO)C[C@@H](C=C)CC(C)=O: 0

C17H29NS2 (±1.3 kJ/mol):

C1C[C@@H]2CS[C@@H](C[C@@H]3C[C@@H]4CCSC[C@@H]4CN3)C[C@@H]2C1: 35
C1C[C@@H]2CS[C@H](C[C@@H]3C[C@@H]4CCSC[C@@H]4CN3)C[C@@H]2C1: 32
C1C[C@@H]2CS[C@@H](C[C@@H]3C[C@@H]4CCSC[C@H]4CN3)C[C@@H]2C1: 4
C1C[C@@H]2CS[C@@H](C[C@@H]3C[C@H]4CCSC[C@@H]4CN3)C[C@H]2C1: 0